**Calculated bond lengths and angles (gas phase, atoms numbered as in the SMILES, hydrogens last)**

**CN(C)C(=O)/C=C\[C@H](O)CCO**

| bond | length (Å) |
| --- | --- |
| C1-N2 | 1.448 |
| N2-C3 | 1.449 |
| N2-C4 | 1.347 |
| C4=O5 | 1.235 |
| C4-C6 | 1.498 |
| C6=C7 | 1.332 |
| C7-C8 | 1.504 |
| C8-O9 | 1.417 |
| C8-C10 | 1.532 |
| C10-C11 | 1.521 |
| C11-O12 | 1.425 |
| C1-H13 | 1.084 |
| C1-H14 | 1.089 |
| C1-H15 | 1.092 |
| C3-H16 | 1.084 |
| C3-H17 | 1.092 |
| C3-H18 | 1.089 |
| C6-H19 | 1.084 |
| C7-H20 | 1.085 |
| C8-H21 | 1.094 |
| O9-H22 | 0.969 |
| C10-H23 | 1.093 |
| C10-H24 | 1.092 |
| C11-H25 | 1.092 |
| C11-H26 | 1.090 |
| O12-H27 | 0.971 |

| angle | value (degrees) |
| --- | --- |
| C1-N2-C3 | 115.6 |
| C1-N2-C4 | 122.5 |
| C3-N2-C4 | 118.6 |
| N2-C4-O5 | 122.4 |
| N2-C4-C6 | 118.1 |
| O5-C4-C6 | 119.3 |
| C4-C6-C7 | 125.5 |
| C6-C7-C8 | 126.5 |
| C7-C8-O9 | 112.3 |
| C7-C8-C10 | 111.1 |
| O9-C8-C10 | 111.4 |
| C8-C10-C11 | 113.6 |
| C10-C11-O12 | 111.3 |

**CN(C)C(=O)/C=C\[C@H](O)c1ccco1**

| bond | length (Å) |
| --- | --- |
| C1-N2 | 1.448 |
| N2-C3 | 1.449 |
| N2-C4 | 1.349 |
| C4=O5 | 1.232 |
| C4-C6 | 1.496 |
| C6=C7 | 1.334 |
| C7-C8 | 1.518 |
| C8-O9 | 1.409 |
| C8-C10 | 1.501 |
| C10:C11 | 1.355 |
| C11:C12 | 1.434 |
| C12:C13 | 1.354 |
| C13:O14 | 1.362 |
| O14:C10 | 1.365 |
| C1-H15 | 1.090 |
| C1-H16 | 1.084 |
| C1-H17 | 1.092 |
| C3-H18 | 1.084 |
| C3-H19 | 1.089 |
| C3-H20 | 1.092 |
| C6-H21 | 1.083 |
| C7-H22 | 1.082 |
| C8-H23 | 1.091 |
| O9-H24 | 0.972 |
| C11-H25 | 1.074 |
| C12-H26 | 1.076 |
| C13-H27 | 1.074 |

| angle | value (degrees) |
| --- | --- |
| C1-N2-C3 | 115.8 |
| C1-N2-C4 | 123.6 |
| C3-N2-C4 | 119.2 |
| N2-C4-O5 | 122.4 |
| N2-C4-C6 | 117.6 |
| O5-C4-C6 | 120.0 |
| C4-C6-C7 | 122.2 |
| C6-C7-C8 | 123.7 |
| C7-C8-O9 | 111.8 |
| C7-C8-C10 | 111.6 |
| O9-C8-C10 | 110.8 |
| C8-C10-C11 | 133.0 |
| C8-C10-O14 | 116.6 |
| C11-C10-O14 | 110.4 |

**CN(C)C(=O)/C=C/[C@H](O)c1cccs1**

| bond | length (Å) |
| --- | --- |
| C1-N2 | 1.448 |
| N2-C3 | 1.449 |
| N2-C4 | 1.367 |
| C4=O5 | 1.224 |
| C4-C6 | 1.490 |
| C6=C7 | 1.332 |
| C7-C8 | 1.496 |
| C8-O9 | 1.421 |
| C8-C10 | 1.501 |
| C10:C11 | 1.368 |
| C11:C12 | 1.422 |
| C12:C13 | 1.365 |
| C13:S14 | 1.711 |
| S14:C10 | 1.721 |
| C1-H15 | 1.090 |
| C1-H16 | 1.093 |
| C1-H17 | 1.082 |
| C3-H18 | 1.093 |
| C3-H19 | 1.084 |
| C3-H20 | 1.089 |
| C6-H21 | 1.078 |
| C7-H22 | 1.083 |
| C8-H23 | 1.097 |
| O9-H24 | 0.959 |
| C11-H25 | 1.080 |
| C12-H26 | 1.079 |
| C13-H27 | 1.077 |

| angle | value (degrees) |
| --- | --- |
| C1-N2-C3 | 114.7 |
| C1-N2-C4 | 124.9 |
| C3-N2-C4 | 117.4 |
| N2-C4-O5 | 121.4 |
| N2-C4-C6 | 117.5 |
| O5-C4-C6 | 121.2 |
| C4-C6-C7 | 119.0 |
| C6-C7-C8 | 124.2 |
| C7-C8-O9 | 108.8 |
| C7-C8-C10 | 111.6 |
| O9-C8-C10 | 111.9 |
| C8-C10-C11 | 127.3 |
| C8-C10-S14 | 121.6 |
| C11-C10-S14 | 111.1 |

**CN(C)[C@H](O)/C=C\C(=O)CF**

| bond | length (Å) |
| --- | --- |
| C1-N2 | 1.456 |
| N2-C3 | 1.458 |
| N2-C4 | 1.435 |
| C4-O5 | 1.423 |
| C4-C6 | 1.510 |
| C6=C7 | 1.343 |
| C7-C8 | 1.468 |
| C8=O9 | 1.221 |
| C8-C10 | 1.516 |
| C10-F11 | 1.379 |
| C1-H12 | 1.089 |
| C1-H13 | 1.095 |
| C1-H14 | 1.089 |
| C3-H15 | 1.089 |
| C3-H16 | 1.094 |
| C3-H17 | 1.088 |
| C4-H18 | 1.094 |
| O5-H19 | 0.965 |
| C6-H20 | 1.083 |
| C7-H21 | 1.079 |
| C10-H22 | 1.089 |
| C10-H23 | 1.089 |

| angle | value (degrees) |
| --- | --- |
| C1-N2-C3 | 110.1 |
| C1-N2-C4 | 111.6 |
| C3-N2-C4 | 113.1 |
| N2-C4-O5 | 110.8 |
| N2-C4-C6 | 109.8 |
| O5-C4-C6 | 111.5 |
| C4-C6-C7 | 126.2 |
| C6-C7-C8 | 124.0 |
| C7-C8-O9 | 124.8 |
| C7-C8-C10 | 118.6 |
| O9-C8-C10 | 116.5 |
| C8-C10-F11 | 112.8 |

**CN(C)[C@H](O)/C=C/C(=O)c1ccc(F)cc1**

| bond | length (Å) |
| --- | --- |
| C1-N2 | 1.456 |
| N2-C3 | 1.451 |
| N2-C4 | 1.441 |
| C4-O5 | 1.427 |
| C4-C6 | 1.496 |
| C6=C7 | 1.334 |
| C7-C8 | 1.486 |
| C8=O9 | 1.219 |
| C8-C10 | 1.493 |
| C10:C11 | 1.396 |
| C11:C12 | 1.390 |
| C12:C13 | 1.382 |
| C13-F14 | 1.340 |
| C13:C15 | 1.386 |
| C15:C16 | 1.385 |
| C16:C10 | 1.398 |
| C1-H17 | 1.088 |
| C1-H18 | 1.088 |
| C1-H19 | 1.096 |
| C3-H20 | 1.100 |
| C3-H21 | 1.088 |
| C3-H22 | 1.090 |
| C4-H23 | 1.096 |
| O5-H24 | 0.959 |
| C6-H25 | 1.083 |
| C7-H26 | 1.079 |
| C11-H27 | 1.079 |
| C12-H28 | 1.079 |
| C15-H29 | 1.080 |
| C16-H30 | 1.080 |

| angle | value (degrees) |
| --- | --- |
| C1-N2-C3 | 110.9 |
| C1-N2-C4 | 113.4 |
| C3-N2-C4 | 112.1 |
| N2-C4-O5 | 114.8 |
| N2-C4-C6 | 110.3 |
| O5-C4-C6 | 108.1 |
| C4-C6-C7 | 124.5 |
| C6-C7-C8 | 120.0 |
| C7-C8-O9 | 121.3 |
| C7-C8-C10 | 118.7 |
| O9-C8-C10 | 120.0 |
| C8-C10-C11 | 123.1 |
| C8-C10-C16 | 117.7 |
| C11-C10-C16 | 119.2 |